Electron affinities of radicals (calculated, gas phase, 298.15 K, ±0.03 eV)

radical,anion,electron affinity (eV)
CN(C)C1CCC[C](C#N)O1,CN(C)C1CCC[C-](C#N)O1,1.197
COc1ccc(CC([O])(O)c2ccccc2)cc1,COc1ccc(CC([O-])(O)c2ccccc2)cc1,2.905